Distorted molecules: computed positions (Å) and forces (kJ/mol/Å, ±0.9); atoms in the order of the SMILES, hydrogens last

C=CCCCCCC(=O)O

Energy above the relaxed shape: 929.1 kJ/mol

Positions:
C1 -1.009 -3.976 1.591
C2 -0.242 -2.934 1.793
C3 0.397 -1.957 0.950
C4 -0.328 -0.718 0.827
C5 0.345 0.383 -0.014
C6 -0.314 1.885 0.193
C7 0.470 2.696 -0.825
C8 0.214 2.508 -2.195
O9 -0.752 1.683 -2.815
O10 0.969 3.123 -3.222
H11 -1.397 -4.651 2.396
H12 -1.289 -4.335 0.428
H13 -0.335 -2.617 2.978
H14 0.198 -2.521 -0.181
H15 1.535 -1.960 0.882
H16 -1.222 -0.704 0.884
H17 0.020 -0.098 2.081
H18 0.248 0.012 -0.996
H19 1.574 0.498 -0.003
H20 -1.122 1.658 -0.127
H21 -0.035 1.981 1.133
H22 0.267 4.091 -0.679
H23 1.579 2.602 -0.960
H24 0.572 3.075 -3.937

Forces:
C1 -148.6 -276.3 -343.8
C2 -52.7 104.5 562.2
C3 82.4 -349.2 -573.8
C4 1354.2 517.0 449.0
C5 193.6 42.4 -6.7
C6 1127.5 -184.2 -242.3
C7 79.0 488.3 120.4
C8 -624.4 -425.4 -941.7
O9 464.0 411.6 431.5
O10 576.2 90.3 1342.7
H11 25.6 105.5 -80.9
H12 93.6 81.6 305.9
H13 86.2 -65.6 -257.5
H14 53.4 123.9 215.6
H15 -150.2 46.2 85.2
H16 -1095.7 -17.5 7.5
H17 -132.4 -163.6 -252.4
H18 -50.4 27.6 -168.4
H19 -287.8 -59.6 91.7
H20 -1044.2 -142.8 -288.4
H21 23.9 149.6 416.0
H22 71.3 -388.9 -38.2
H23 -35.9 15.8 158.7
H24 -608.5 -131.2 -992.3

Bond to hydrogen, length, relaxed length, force on H away from its neighbour:
C1–H11 1.120 1.080 -130.6
C1–H12 1.249 1.083 -329.3
C2–H13 1.230 1.086 -271.5
C3–H14 1.279 1.092 -253.5
C3–H15 1.140 1.094 -155.1
C4–H16 0.896 1.093 1093.5
C4–H17 1.442 1.094 -321.9
C5–H18 1.054 1.093 151.8
C5–H19 1.234 1.095 -291.3
C6–H20 0.898 1.090 1078.2
C6–H21 0.985 1.093 418.3
C7–H22 1.417 1.092 -396.9
C7–H23 1.121 1.092 -55.9
O10–H24 0.819 0.966 1168.6

CC(=O)C[C@@H](F)C[C@@H]1CO1

Energy above the relaxed shape: 116.0 kJ/mol

Positions:
C1 -2.469 -1.016 -0.650
C2 -1.513 0.118 -0.890
O3 -1.112 0.406 -1.997
C4 -1.078 0.892 0.335
C5 0.207 1.664 0.123
F6 0.466 2.365 1.307
C7 1.415 0.802 -0.189
C8 1.609 -0.318 0.788
C9 2.048 -1.478 0.218
O10 0.750 -1.457 0.604
H11 -3.284 -0.700 0.000
H12 -1.925 -1.810 -0.137
H13 -2.856 -1.384 -1.595
H14 -0.978 0.212 1.180
H15 -1.878 1.594 0.584
H16 0.077 2.405 -0.663
H17 2.297 1.444 -0.188
H18 1.295 0.392 -1.192
H19 1.731 -0.037 1.827
H20 2.672 -2.232 1.073
H21 2.420 -1.739 -0.680

Forces:
C1 1.1 0.9 -3.2
C2 -1.6 -2.0 0.4
O3 0.7 0.6 0.3
C4 0.8 2.0 -1.5
C5 0.5 11.2 -11.5
F6 1.1 -0.8 2.1
C7 -63.0 43.0 19.1
C8 -107.2 346.7 41.5
C9 442.8 -601.1 574.4
O10 -232.3 37.5 -56.4
H11 -1.0 -0.3 0.8
H12 0.0 -0.7 1.1
H13 0.1 0.8 1.8
H14 -1.1 -0.5 0.9
H15 0.1 0.3 -0.2
H16 -3.0 3.3 0.5
H17 3.9 -4.1 2.8
H18 -1.0 1.8 2.1
H19 35.7 -20.0 -9.0
H20 -122.4 190.7 -239.5
H21 45.6 -9.2 -326.7

Bond to hydrogen, length, relaxed length, force on H away from its neighbour:
C1–H11 1.089 1.089 1.1
C1–H12 1.091 1.091 1.0
C1–H13 1.085 1.085 -1.9
C4–H14 1.089 1.089 0.9
C4–H15 1.093 1.093 0.1
C5–H16 1.088 1.088 2.2
C7–H17 1.091 1.091 0.7
C7–H18 1.090 1.090 -2.5
C8–H19 1.083 1.083 -9.8
C9–H20 1.300 1.082 -327.0
C9–H21 1.006 1.083 310.7

COCCNC(=O)C[C@@H]1CO1

Energy above the relaxed shape: 165.2 kJ/mol

Positions:
C1 -0.778 -0.644 -2.861
O2 -1.080 -0.539 -1.487
C3 -0.865 -1.776 -0.743
C4 -1.026 -1.630 0.699
N5 -0.145 -0.661 1.271
C6 -0.482 0.531 1.739
O7 -1.709 0.848 2.019
C8 0.616 1.477 2.133
C9 1.544 1.828 1.002
C10 1.326 1.639 -0.437
O11 2.239 0.709 0.321
H12 0.185 -0.938 -3.000
H13 -1.040 0.309 -3.270
H14 -1.485 -1.415 -3.309
H15 0.198 -2.148 -1.000
H16 -1.452 -2.505 -1.129
H17 -2.079 -1.105 0.916
H18 -0.968 -2.564 1.201
H19 0.903 -0.722 1.018
H20 1.193 1.130 2.971
H21 0.147 2.394 2.475
H22 2.357 2.595 1.204
H23 1.777 2.193 -1.073
H24 0.439 1.233 -0.675

Forces:
C1 -400.9 -92.2 70.6
O2 9.7 -62.6 157.2
C3 373.5 187.5 -195.2
C4 -334.7 297.8 108.9
N5 400.8 -51.9 -88.1
C6 -469.6 117.4 211.2
O7 357.3 -84.4 -115.2
C8 1.8 68.4 -96.0
C9 280.0 51.0 -36.9
C10 0.1 -292.4 583.7
O11 -142.9 105.2 -35.9
H12 282.5 -61.7 -61.7
H13 22.3 46.3 -41.6
H14 86.1 72.3 15.4
H15 -104.6 59.7 45.1
H16 -220.0 -216.3 -102.6
H17 183.0 -146.6 -39.5
H18 3.0 -78.7 37.7
H19 -213.9 6.5 39.6
H20 27.9 -50.1 25.2
H21 -24.2 6.1 -5.8
H22 -134.7 -72.7 21.8
H23 289.9 348.6 -388.9
H24 -272.3 -157.1 -108.8

Bond to hydrogen, length, relaxed length, force on H away from its neighbour:
C1–H12 1.016 1.096 293.9
C1–H13 1.070 1.087 51.7
C1–H14 1.138 1.094 -108.5
C3–H15 1.155 1.099 -125.5
C3–H16 1.012 1.097 322.4
C4–H17 1.196 1.087 -232.5
C4–H18 1.062 1.092 87.2
N5–H19 1.080 1.010 -217.2
C8–H20 1.075 1.092 50.8
C8–H21 1.085 1.089 13.8
C9–H22 1.136 1.083 -141.6
C10–H23 0.956 1.081 597.2
C10–H24 1.004 1.084 329.8

N[C@@H](B(O)O)C(=O)NCBr

Energy above the relaxed shape: 15.4 kJ/mol

Positions:
N1 -1.254 -0.907 1.808
C2 -0.831 0.087 0.787
B3 0.315 1.013 1.373
O4 0.852 1.979 0.610
O5 0.689 0.787 2.649
C6 -0.386 -0.638 -0.502
O7 -0.435 -1.820 -0.597
N8 0.051 0.157 -1.503
C9 0.636 -0.418 -2.668
Br10 2.558 -0.748 -2.404
H11 -2.248 -0.856 1.932
H12 -1.055 -1.863 1.444
H13 -1.672 0.725 0.483
H14 1.496 2.498 1.074
H15 0.189 0.034 2.970
H16 0.284 1.111 -1.231
H17 0.566 0.273 -3.500
H18 0.243 -1.353 -2.873

Forces:
N1 60.7 -41.9 -54.5
C2 -15.4 -54.9 -46.4
B3 -45.7 -79.4 75.8
O4 -7.0 36.8 -61.1
O5 53.8 59.2 -15.8
C6 -25.8 166.7 97.8
O7 -11.1 -245.4 -17.6
N8 12.3 77.9 -46.9
C9 68.6 201.3 72.3
Br10 16.9 -1.8 -8.3
H11 -32.0 -3.8 7.4
H12 -17.0 100.4 19.1
H13 8.0 -7.9 11.5
H14 44.2 30.5 22.5
H15 -36.5 -36.2 12.7
H16 3.9 -38.6 -37.9
H17 5.7 -10.6 -1.9
H18 -83.3 -152.5 -28.6

Bond to hydrogen, length, relaxed length, force on H away from its neighbour:
N1–H11 1.003 1.011 32.4
N1–H12 1.042 1.016 -102.0
C2–H13 1.099 1.095 -13.9
O4–H14 0.948 0.960 57.7
O5–H15 0.959 0.972 51.7
N8–H16 1.019 1.010 -45.4
C9–H17 1.084 1.081 -5.7
C9–H18 1.035 1.081 175.1

CSCC(O)(O)C(N)=O

Energy above the relaxed shape: 790.6 kJ/mol

Positions:
C1 -1.013 0.930 -2.537
S2 0.479 0.050 -2.280
C3 0.092 -0.758 -0.633
C4 0.151 0.246 0.552
O5 -0.771 1.043 0.445
O6 1.315 0.962 0.604
C7 0.118 -0.376 1.942
N8 1.405 -1.105 2.353
O9 -0.793 -0.524 2.421
H10 -1.947 0.166 -2.428
H11 -1.325 1.702 -1.847
H12 -1.052 1.147 -3.570
H13 -0.791 -1.205 -0.685
H14 0.694 -1.488 -0.383
H15 -1.656 0.828 1.407
H16 1.369 1.157 -0.500
H17 1.397 -1.385 3.399
H18 2.029 -0.701 2.130

Forces:
C1 -365.8 -239.5 77.3
S2 70.9 -79.6 188.0
C3 128.5 453.8 -55.4
C4 485.3 -377.4 59.5
O5 -1118.5 507.6 269.5
O6 245.5 91.6 -515.8
C7 2040.1 -119.9 -938.2
N8 -2036.7 -1045.2 787.5
O9 -1961.2 -240.7 1130.3
H10 203.3 131.5 -20.8
H11 71.6 45.5 -11.2
H12 9.2 84.2 -93.2
H13 -406.6 -127.2 -37.1
H14 377.9 -354.9 34.0
H15 360.1 47.3 -356.5
H16 57.5 -13.8 378.4
H17 -6.6 77.4 -257.1
H18 1845.6 1159.4 -639.2

Bond to hydrogen, length, relaxed length, force on H away from its neighbour:
C1–H10 1.212 1.088 -241.5
C1–H11 1.081 1.084 4.7
C1–H12 1.056 1.087 108.1
C3–H13 0.991 1.089 421.6
C3–H14 0.979 1.091 505.9
O5–H15 1.325 0.969 -507.1
O6–H16 1.122 0.968 -371.8
N8–H17 1.083 1.004 -268.3
N8–H18 0.776 1.004 2271.1

C=CCC[C@@H](Br)c1ccc(Cl)cc1

Energy above the relaxed shape: 44.9 kJ/mol

Positions:
C1 1.646 0.550 2.367
C2 1.846 1.409 1.406
C3 1.848 1.064 -0.025
C4 0.747 1.795 -0.806
C5 -0.655 1.397 -0.330
Br6 -1.969 2.475 -1.314
C7 -0.960 -0.062 -0.443
C8 -0.866 -0.731 -1.647
C9 -1.079 -2.049 -1.732
C10 -1.476 -2.795 -0.640
Cl11 -1.775 -4.457 -0.744
C12 -1.588 -2.180 0.609
C13 -1.311 -0.778 0.669
H14 1.715 0.798 3.413
H15 1.542 -0.594 2.188
H16 1.974 2.451 1.652
H17 2.807 1.327 -0.471
H18 1.722 -0.003 -0.155
H19 0.852 2.871 -0.736
H20 0.837 1.548 -1.846
H21 -0.810 1.710 0.733
H22 -0.620 -0.180 -2.545
H23 -0.992 -2.613 -2.712
H24 -1.883 -2.666 1.480
H25 -1.448 -0.279 1.672

Forces:
C1 4.7 -333.2 116.8
C2 2.3 77.5 -56.3
C3 -18.5 21.1 -67.3
C4 -29.4 -27.3 35.9
C5 14.1 49.9 104.7
Br6 -2.4 -6.6 -5.8
C7 4.6 70.3 14.4
C8 56.3 170.2 -71.7
C9 -35.5 -301.6 -221.6
C10 12.3 73.1 168.5
Cl11 -15.3 -89.3 -28.8
C12 71.9 223.9 -179.4
C13 -84.7 -103.8 201.5
H14 -16.8 27.8 10.6
H15 6.1 209.3 3.5
H16 8.3 27.0 7.3
H17 9.0 6.6 -4.8
H18 0.0 -29.8 2.1
H19 4.5 19.1 14.6
H20 2.9 -13.0 -59.6
H21 18.5 -23.1 -90.5
H22 5.1 3.3 -0.3
H23 -7.1 92.4 120.2
H24 -41.8 -95.8 111.8
H25 30.8 -47.8 -125.8

Bond to hydrogen, length, relaxed length, force on H away from its neighbour:
C1–H14 1.077 1.081 15.6
C1–H15 1.163 1.083 -207.0
C2–H16 1.078 1.087 28.7
C3–H17 1.090 1.091 11.5
C3–H18 1.082 1.091 29.1
C4–H19 1.083 1.091 20.3
C4–H20 1.073 1.091 61.0
C5–H21 1.119 1.086 -95.0
C8–H22 1.082 1.082 3.1
C9–H23 1.134 1.080 -150.4
C12–H24 1.040 1.080 150.2
C13–H25 1.129 1.082 -136.7